Distorted molecules, calculated positions (Å) and forces (eV/Å, ±0.009). Atoms in the order of the SMILES, hydrogens last

**CC(C)CO/C=C/Br**

Energy above the relaxed shape: 1.105 eV

atom x y z Fx Fy Fz
C1 0.138 1.146 1.763 -0.848 -0.896 1.586
C2 -0.280 1.091 0.360 6.277 5.023 -3.821
C3 -1.497 1.813 -0.025 -1.867 -0.438 0.435
C4 -0.040 -0.156 -0.368 -0.913 -1.787 0.227
O5 1.278 -0.658 -0.188 -0.107 0.421 0.192
C6 1.524 -1.883 -0.694 -0.016 -0.019 -0.010
C7 0.659 -2.669 -1.338 -0.030 -0.028 -0.027
Br8 1.221 -4.354 -1.964 -0.006 0.005 -0.004
H9 1.119 0.723 1.970 -0.079 -0.025 -0.268
H10 0.088 2.138 2.211 -0.087 -0.010 -0.257
H11 -0.612 0.519 2.251 0.097 -0.070 0.861
H12 0.639 1.840 -0.201 -2.031 -1.692 1.246
H13 -2.285 1.198 0.413 -0.796 0.303 -0.131
H14 -1.580 2.811 0.404 0.207 -0.120 0.076
H15 -1.683 1.889 -1.097 0.237 -0.155 0.072
H16 -0.263 -0.107 -1.438 -0.036 0.237 0.128
H17 -0.756 -0.839 0.105 0.004 -0.775 -0.313
H18 2.546 -2.190 -0.522 -0.022 0.031 0.001
H19 -0.370 -2.438 -1.548 0.015 -0.008 0.012

**C#CCCO/C=C/SC**

Energy above the relaxed shape: 1.995 eV

atom x y z Fx Fy Fz
C1 -0.202 -3.305 2.378 -0.026 0.001 -0.091
C2 -0.472 -3.040 1.234 0.116 0.444 -0.073
C3 -0.812 -2.698 -0.144 0.766 -2.802 -0.792
C4 -0.462 -1.410 -0.666 -3.869 6.006 6.274
O5 0.769 -0.953 -0.392 2.802 -0.873 -0.747
C6 1.139 0.322 -0.631 -0.203 0.093 -0.202
C7 0.346 1.357 -0.941 -0.132 -0.163 -0.019
S8 1.070 2.900 -1.351 0.053 0.010 0.032
C9 0.452 3.916 0.008 -0.032 0.019 -0.003
H10 0.043 -3.544 3.382 -0.007 -0.013 0.008
H11 -0.200 -3.281 -0.831 -0.095 -1.425 0.226
H12 -1.854 -2.957 -0.335 0.108 0.287 -0.133
H13 -0.999 -0.993 -1.446 -0.313 0.108 -2.420
H14 -1.148 -0.607 0.283 0.844 -1.578 -2.160
H15 2.211 0.439 -0.563 -0.033 -0.034 0.110
H16 -0.729 1.266 -1.017 0.008 -0.050 -0.009
H17 0.818 4.927 -0.161 -0.007 -0.031 -0.001
H18 -0.635 3.928 0.012 0.014 -0.001 0.005
H19 0.825 3.548 0.961 0.004 0.000 -0.005

**N#Cc1ccc(C(=O)/C=C/[C@H](O)CCl)cc1**

Energy above the relaxed shape: 1.481 eV

atom x y z Fx Fy Fz
N1 5.307 3.253 -2.300 2.849 2.453 -1.083
C2 4.442 2.622 -1.948 -2.567 -3.036 0.811
C3 3.444 1.651 -1.583 -1.805 4.424 2.103
C4 2.360 2.136 -0.783 0.464 0.922 1.070
C5 1.366 1.288 -0.292 2.741 -1.124 -3.333
C6 1.359 -0.015 -0.808 -0.028 -2.363 -0.463
C7 0.252 -1.068 -0.452 1.655 2.268 -0.216
O8 0.443 -2.231 -0.670 0.152 -1.211 -0.229
C9 -0.968 -0.547 0.139 -1.294 2.807 -0.379
C10 -1.913 -1.366 0.567 -0.571 0.287 1.065
C11 -3.242 -0.906 1.183 1.876 -3.549 0.220
O12 -3.400 0.410 1.103 -0.435 3.139 0.427
C13 -3.272 -1.512 2.614 0.758 6.619 -0.100
Cl14 -4.795 -1.012 3.329 -0.804 -0.193 0.478
C15 2.393 -0.503 -1.681 -1.252 4.554 2.637
C16 3.402 0.406 -2.005 1.148 -4.733 -2.338
H17 2.349 3.204 -0.443 0.165 -1.109 -0.511
H18 0.569 1.651 0.207 -2.182 1.098 1.860
H19 -1.226 0.576 0.099 0.709 -1.923 0.114
H20 -1.634 -2.410 0.594 -0.474 -0.309 -0.033
H21 -3.972 -1.418 0.609 -1.162 -0.719 -0.545
H22 -4.190 0.725 1.589 0.675 -0.613 -0.384
H23 -2.492 -0.960 3.220 -0.664 -0.833 -0.674
H24 -3.133 -2.483 2.657 0.391 -4.678 0.096
H25 2.363 -1.446 -2.045 -0.072 -2.713 -0.975
H26 4.184 -0.003 -2.667 -0.273 0.533 0.382

**N#C/C=C/Cc1ccccc1**

Energy above the relaxed shape: 8.899 eV

atom x y z Fx Fy Fz
N1 1.266 1.869 4.418 2.389 3.160 12.334
C2 1.070 1.648 3.385 -3.222 -5.246 -15.565
C3 0.770 1.041 1.994 5.365 7.895 -2.188
C4 1.395 1.771 0.585 1.140 2.922 19.852
C5 0.973 1.300 -0.500 -4.639 -2.005 -11.915
C6 0.075 0.014 -0.565 -3.457 4.893 -2.320
C7 0.654 -1.205 -0.796 6.087 3.982 1.098
C8 0.011 -2.289 -0.998 -5.915 -6.860 -1.780
C9 -1.499 -2.174 -1.254 7.012 -3.932 2.288
C10 -1.997 -1.002 -0.969 -6.092 4.535 -1.221
C11 -1.509 0.285 -0.908 6.817 -0.829 3.041
H12 0.325 0.213 1.711 -2.425 -4.117 0.085
H13 1.758 2.719 1.210 -0.154 -1.500 -3.136
H14 0.300 2.198 -0.995 1.217 -1.838 0.674
H15 1.793 1.256 -1.260 -0.473 -0.314 0.101
H16 1.820 -1.229 -0.795 -2.033 0.100 0.433
H17 0.449 -3.374 -0.915 -0.662 2.410 -0.579
H18 -1.900 -3.136 -1.023 -1.295 -0.150 -0.753
H19 -3.070 -0.858 -1.051 -0.626 -0.997 0.188
H20 -2.041 1.281 -0.652 0.965 -2.109 -0.636

**N#CC[C@H]1CC=CC(=O)C1**

Energy above the relaxed shape: 0.277 eV

atom x y z Fx Fy Fz
N1 -2.709 -1.708 1.293 -0.084 0.021 0.101
C2 -2.186 -1.439 0.299 0.038 -0.312 0.152
C3 -1.476 -1.087 -0.921 -1.750 1.733 -0.847
C4 -0.253 -0.209 -0.633 -0.291 -0.785 -0.828
C5 -0.606 1.087 0.025 -0.535 1.956 -0.166
C6 0.619 1.889 0.412 0.434 -0.078 -0.103
C7 1.837 1.337 0.562 -1.948 -1.572 -0.711
C8 2.010 -0.144 0.378 0.004 1.189 0.464
O9 3.109 -0.629 0.470 0.750 -0.535 -0.064
C10 0.782 -0.966 0.156 -0.569 -0.614 1.600
H11 -1.213 -1.969 -1.474 0.169 -0.450 -0.151
H12 -2.254 -0.503 -1.571 1.438 -0.931 0.992
H13 0.172 -0.033 -1.618 0.137 0.369 -0.169
H14 -1.244 1.756 -0.641 0.681 -0.964 0.638
H15 -1.202 0.940 0.935 0.002 -0.184 -0.122
H16 0.527 2.965 0.544 -0.216 -0.184 0.032
H17 2.696 1.877 0.793 1.236 0.838 0.374
H18 0.351 -1.209 1.186 0.520 0.327 -1.067
H19 1.063 -1.929 -0.275 -0.018 0.176 -0.129

**CC#C/C=C\[C@H]1C[C@@H]1C#CC**

Energy above the relaxed shape: 2.936 eV

atom x y z Fx Fy Fz
C1 -1.035 -3.983 0.467 0.927 5.101 -1.183
C2 -1.209 -2.568 1.090 1.927 -18.024 -8.487
C3 -1.340 -1.626 1.614 -1.834 18.275 9.218
C4 -1.520 -0.253 2.308 -2.000 -5.132 -0.439
C5 -0.939 0.880 2.079 3.043 0.295 -2.729
C6 0.208 1.147 1.050 -3.033 -2.642 3.039
C7 1.242 0.124 0.777 0.844 0.713 0.014
C8 0.196 0.477 -0.276 2.135 0.757 2.141
C9 0.686 1.274 -1.275 2.234 6.109 -8.736
C10 1.008 2.069 -2.268 -1.565 -4.201 5.748
C11 1.445 2.932 -3.368 -2.631 -1.981 -2.438
H12 -1.916 -4.440 0.200 -2.122 -0.862 -0.187
H13 -0.521 -3.742 -0.475 -0.052 -0.415 0.083
H14 -0.408 -4.601 0.992 1.283 -1.279 1.606
H15 -2.359 -0.333 3.006 0.447 0.321 -0.039
H16 -1.249 1.687 2.648 -0.456 1.593 0.898
H17 0.510 2.102 1.184 1.100 2.815 -0.391
H18 1.150 -0.829 1.213 -0.148 -0.881 0.561
H19 2.269 0.531 0.729 -0.780 -0.448 -0.498
H20 -0.555 -0.203 -0.397 -1.736 -1.678 -0.644
H21 2.376 3.363 -3.283 2.025 0.898 0.631
H22 0.695 3.715 -3.617 0.480 -0.484 0.354
H23 1.502 2.259 -4.319 -0.089 1.148 1.478

**C=C(/C=C\CCO)CCl**

Energy above the relaxed shape: 8.372 eV

atom x y z Fx Fy Fz
C1 -0.721 -0.174 -2.791 7.304 -0.934 -2.271
C2 -0.538 0.199 -1.557 3.348 -0.055 0.065
C3 0.995 0.290 -1.089 -2.545 -0.088 5.907
C4 1.493 0.397 0.300 -8.432 0.609 -4.876
C5 0.714 0.558 1.593 -4.892 -3.998 -6.005
C6 0.438 -0.782 2.258 6.137 4.436 4.463
O7 -0.237 -1.637 1.656 -4.228 -6.047 -8.123
C8 -1.781 0.370 -0.840 34.095 11.746 18.768
Cl9 -1.711 2.210 -0.415 -0.889 -1.048 -0.047
H10 0.278 -0.383 -3.464 -2.775 0.434 1.493
H11 -1.575 -0.095 -3.267 -4.180 -0.155 -2.179
H12 1.712 -0.005 -1.799 0.549 -0.111 -1.049
H13 2.406 0.133 0.370 6.560 -1.303 0.609
H14 1.229 1.144 2.121 3.810 4.569 4.803
H15 -0.293 0.983 1.384 0.829 0.142 0.111
H16 -0.062 -0.573 3.188 -0.186 0.254 0.625
H17 1.441 -1.203 2.546 -0.206 0.344 0.135
H18 0.075 -1.800 0.650 -0.784 0.693 3.474
H19 -1.580 -0.170 0.081 -0.788 0.324 0.576
H20 -2.414 0.168 -1.144 -32.728 -9.812 -16.479

**C/N=C(\CCCl)[N+](=O)[O-]**

Energy above the relaxed shape: 1.030 eV

atom x y z Fx Fy Fz
C1 2.201 -0.274 -0.532 0.003 -0.032 -0.001
N2 1.207 0.761 -0.767 -0.060 0.132 -0.047
C3 0.125 0.730 -0.142 -0.500 0.038 0.385
C4 -0.400 -0.217 0.894 -0.016 -0.011 0.027
C5 -1.575 -1.048 0.407 0.012 0.016 -0.007
Cl6 -1.114 -2.027 -1.015 0.013 -0.020 -0.016
N7 -0.828 1.857 -0.481 -3.456 1.025 2.194
O8 -1.971 2.019 0.436 4.765 -0.653 -3.850
O9 -0.603 2.538 -1.455 -0.736 -0.581 1.366
H10 1.816 -1.246 -0.841 -0.003 0.018 0.003
H11 2.480 -0.328 0.521 -0.013 0.009 -0.016
H12 3.086 -0.042 -1.116 -0.011 0.008 -0.001
H13 -0.724 0.349 1.766 -0.014 0.027 -0.039
H14 0.412 -0.878 1.189 0.005 0.001 -0.016
H15 -1.893 -1.742 1.177 0.006 -0.004 0.013
H16 -2.410 -0.424 0.109 0.006 0.031 0.005